## Enthalpies of isomers (calculated, isolated molecules, 298.15 K, from a machine-learned potential, ±0.4 kcal/mol)

### C13H24N2OS2

{"isomer": "C1CCN[C@@H](S[C@@]23NCCCO[C@@H]2CCS3)CC1", "enthalpy_above_the_lowest_of_these_kcal_per_mol": 0.0}
{"isomer": "C1CCN[C@@H](S[C@@]23NCCCO[C@H]2CCS3)CC1", "enthalpy_above_the_lowest_of_these_kcal_per_mol": 2.2}
{"isomer": "C1CCN[C@@H](S[C@]23NCCCO[C@H]2CCS3)CC1", "enthalpy_above_the_lowest_of_these_kcal_per_mol": 3.4}
{"isomer": "C1CCN[C@@H](S[C@]23NCCCO[C@@H]2CCS3)CC1", "enthalpy_above_the_lowest_of_these_kcal_per_mol": 3.8}

### C4H3BrF6O

{"isomer": "FC(F)(F)C[C@@H](Br)OC(F)(F)F", "enthalpy_above_the_lowest_of_these_kcal_per_mol": 0.0}
{"isomer": "FC(F)(F)OC[C@@H](Br)C(F)(F)F", "enthalpy_above_the_lowest_of_these_kcal_per_mol": 2.9}